## Calculated proton affinities (isolated molecules, 298.15 K, from a machine-learned potential, ±0.02 eV)

### Fc1ccc2nc(-c3ccccc3)[nH]c2c1

{"ion_formed": "Fc1ccc2[nH+]c(-c3ccccc3)[nH]c2c1", "atom": "N", "proton_affinity_ev": 9.990}

### CN(C)C1CCC(CN)C1

{"ion_formed": "C[NH+](C)C1CCC(CN)C1", "atom": "N", "proton_affinity_ev": 10.599}

### C=COC(C=CCl)C1CO1

{"ion_formed": "C=C[OH+]C(C=CCl)C1CO1", "atom": "O", "proton_affinity_ev": 8.282}
{"ion_formed": "C=COC(C=CCl)C1C[OH+]1", "atom": "O", "proton_affinity_ev": 8.149}

### C=CCC(O)=CC(=O)OC

{"ion_formed": "C=CCC(O)=CC(=[OH+])OC", "atom": "O", "proton_affinity_ev": 9.072}
{"ion_formed": "C=CCC(O)=CC(=O)[OH+]C", "atom": "O", "proton_affinity_ev": 8.121}

### O=C(NC(O)CO)c1ccccc1

{"ion_formed": "OCC(O)NC(=[OH+])c1ccccc1", "atom": "O", "proton_affinity_ev": 9.421}

### C#CC1CC(C)CO1

{"ion_formed": "C#CC1CC(C)C[OH+]1", "atom": "O", "proton_affinity_ev": 8.637}

### CC#CC=CC=CCC#N

{"ion_formed": "CC#CC=CC=CCC#[NH+]", "atom": "N", "proton_affinity_ev": 8.321}

### NS(=O)(=O)C(C=Cc1nccnn1)C1CCN1

{"ion_formed": "NS(=O)(=O)C(C=Cc1nccnn1)C1CC[NH2+]1", "atom": "N", "proton_affinity_ev": 10.021}
{"ion_formed": "NS(=O)(=O)C(C=Cc1nccn[nH+]1)C1CCN1", "atom": "N", "proton_affinity_ev": 9.510}
{"ion_formed": "NS(=O)(=O)C(C=Cc1ncc[nH+]n1)C1CCN1", "atom": "N", "proton_affinity_ev": 9.260}
{"ion_formed": "NS(=O)(=O)C(C=Cc1nncc[nH+]1)C1CCN1", "atom": "N", "proton_affinity_ev": 9.214}

### COCNS(=O)(=O)Cc1ccccc1

{"ion_formed": "C[OH+]CNS(=O)(=O)Cc1ccccc1", "atom": "O", "proton_affinity_ev": 8.842}
{"ion_formed": "COCNS(=O)(=[OH+])Cc1ccccc1", "atom": "O", "proton_affinity_ev": 8.704}

### COC1CCN(N)C1

{"ion_formed": "COC1CC[NH+](N)C1", "atom": "N", "proton_affinity_ev": 9.921}
{"ion_formed": "COC1CCN([NH3+])C1", "atom": "N", "proton_affinity_ev": 9.754}